Conformers, calculated (isolated molecules, atoms numbered as in the SMILES, hydrogens last, from a machine-learned potential, ±0.4 kJ/mol):

C=CCCC(=O)OCC(C)(C)C

conformer	shape	relative energy (kJ/mol)
1	C1-C2-C3-C4 -115°; C2-C3-C4-C5 -67°; C3-C4-C5-O6 -14°; C4-C5-O7-C8 177°; C5-O7-C8-C9 180°	0.0
2	C1-C2-C3-C4 -110°; C2-C3-C4-C5 68°; C3-C4-C5-O6 38°; C4-C5-O7-C8 -179°; C5-O7-C8-C9 -107°	0.5
3	C1-C2-C3-C4 -2°; C2-C3-C4-C5 -70°; C3-C4-C5-O6 -44°; C4-C5-O7-C8 -180°; C5-O7-C8-C9 172°	0.7
4	C1-C2-C3-C4 -110°; C2-C3-C4-C5 68°; C3-C4-C5-O6 46°; C4-C5-O7-C8 -179°; C5-O7-C8-C9 -178°	0.8
5	C1-C2-C3-C4 117°; C2-C3-C4-C5 179°; C3-C4-C5-O6 -2°; C4-C5-O7-C8 -180°; C5-O7-C8-C9 179°	1.1

CC[C@]1(CO)CO[C@H](F)C1

conformer	shape	relative energy (kJ/mol)
1	C1-C2-C3-C4 -55°; C2-C3-C4-O5 -54°; C3-C4-O5-H18 -173°	0.0
2	C1-C2-C3-C4 174°; C2-C3-C4-O5 173°; C3-C4-O5-H18 45°; hydrogen bond O5-H···O7 2.16 Å	3.4
3	C1-C2-C3-C4 60°; C2-C3-C4-O5 57°; C3-C4-O5-H18 66°	4.9
4	C1-C2-C3-C4 -177°; C2-C3-C4-O5 69°; C3-C4-O5-H18 -70°	6.0
5	C1-C2-C3-C4 -55°; C2-C3-C4-O5 -174°; C3-C4-O5-H18 -176°	6.1

CC[C@]1(CO)CO[C@@H](F)C1

conformer	shape	relative energy (kJ/mol)
1	C1-C2-C3-C4 -59°; C2-C3-C4-O5 -57°; C3-C4-O5-H18 -172°	0.0
2	C1-C2-C3-C4 61°; C2-C3-C4-O5 63°; C3-C4-O5-H18 92°	3.0
3	C1-C2-C3-C4 -60°; C2-C3-C4-O5 -56°; C3-C4-O5-H18 -82°	3.2
4	C1-C2-C3-C4 53°; C2-C3-C4-O5 163°; C3-C4-O5-H18 33°	4.7
5	C1-C2-C3-C4 177°; C2-C3-C4-O5 -66°; C3-C4-O5-H18 76°	4.8

FC(F)[C@H]1CCCCC[C@H]1COc1nnn[nH]1

conformer	shape	relative energy (kJ/mol)
1	F1-C2-C4-C5 -179°; C9-C10-C11-O12 -161°; C10-C11-O12-C13 77°; C11-O12-C13-N14 10°	0.0
2	F1-C2-C4-C5 175°; C9-C10-C11-O12 -169°; C10-C11-O12-C13 179°; C11-O12-C13-N14 -2°	0.5
3	F1-C2-C4-C5 179°; C9-C10-C11-O12 -165°; C10-C11-O12-C13 -179°; C11-O12-C13-N14 3°	2.3
4	F1-C2-C4-C5 -50°; C9-C10-C11-O12 -47°; C10-C11-O12-C13 -77°; C11-O12-C13-N14 0°	3.5
5	F1-C2-C4-C5 -78°; C9-C10-C11-O12 -66°; C10-C11-O12-C13 -79°; C11-O12-C13-N14 0°	5.8

CS(=O)(=O)Cc1cccc(CCl)c1

conformer	shape	relative energy (kJ/mol)
1	C1-S2-C5-C6 55°; S2-C5-C6-C7 71°; C9-C10-C11-Cl12 -102°	0.0
2	C1-S2-C5-C6 56°; S2-C5-C6-C7 -109°; C9-C10-C11-Cl12 -86°	0.7
3	C1-S2-C5-C6 180°; S2-C5-C6-C7 -92°; C9-C10-C11-Cl12 -94°	5.1
4	C1-S2-C5-C6 -179°; S2-C5-C6-C7 90°; C9-C10-C11-Cl12 -82°	8.3

CC(C)(CC#N)N(N)c1cnc(C(=O)O)cc1[C@H](N)C(=O)OC=O

conformer	shape	relative energy (kJ/mol)
1	C1-C2-C4-C5 -60°; C1-C2-N7-N8 -176°; C2-N7-N8-H33 -148°; C2-N7-C9-C10 -74°; N11-C12-C13-O14 2°	0.0
2	C1-C2-C4-C5 59°; C1-C2-N7-N8 -165°; C2-N7-N8-H33 100°; C2-N7-C9-C10 -86°; N11-C12-C13-O14 -179°; hydrogen bond O15-H···N11 1.99 Å	2.1
3	C1-C2-C4-C5 -62°; C1-C2-N7-N8 -60°; C2-N7-N8-H33 -83°; C2-N7-C9-C10 -83°; N11-C12-C13-O14 180°; hydrogen bond O15-H···N11 1.99 Å	4.2
4	C1-C2-C4-C5 66°; C1-C2-N7-N8 -53°; C2-N7-N8-H33 -49°; C2-N7-C9-C10 24°; N11-C12-C13-O14 -180°; hydrogen bond O15-H···N11 2.00 Å	12.5
5	C1-C2-C4-C5 -66°; C1-C2-N7-N8 163°; C2-N7-N8-H33 77°; C2-N7-C9-C10 77°; N11-C12-C13-O14 -179°; hydrogen bond N8-H···O24 2.21 Å	19.8